## Conformers (computed, gas phase, atoms numbered as in the SMILES, hydrogens last, ±0.4 kJ/mol)

### CC(C)CNC(=O)CC(=O)O

conformer	shape	energy above the lowest (kJ/mol)
1	C1-C2-C4-N5 -175°; C2-C4-N5-C6 81°; C4-N5-C6-O7 2°; N5-C6-C8-C9 -146°; C6-C8-C9-O10 154°; hydrogen bond O11-H···O7 1.71 Å	0.00
2	C1-C2-C4-N5 -62°; C2-C4-N5-C6 103°; C4-N5-C6-O7 2°; N5-C6-C8-C9 -143°; C6-C8-C9-O10 152°; hydrogen bond O11-H···O7 1.72 Å	0.35
3	C1-C2-C4-N5 62°; C2-C4-N5-C6 83°; C4-N5-C6-O7 3°; N5-C6-C8-C9 25°; C6-C8-C9-O10 -26°; hydrogen bond N5-H···O10 1.97 Å	0.49
4	C1-C2-C4-N5 -174°; C2-C4-N5-C6 82°; C4-N5-C6-O7 1°; N5-C6-C8-C9 -6°; C6-C8-C9-O10 14°; hydrogen bond N5-H···O10 1.95 Å	1.00
5	C1-C2-C4-N5 62°; C2-C4-N5-C6 102°; C4-N5-C6-O7 -1°; N5-C6-C8-C9 -18°; C6-C8-C9-O10 26°; hydrogen bond N5-H···O10 1.95 Å	2.31

### CC(C)CNC(=O)CC(C)(C)C

conformer	shape	energy above the lowest (kJ/mol)
1	C1-C2-C4-N5 -174°; C2-C4-N5-C6 81°; C4-N5-C6-O7 4°; N5-C6-C8-C9 108°; C6-C8-C9-C10 -55°	0.00
2	C1-C2-C4-N5 -64°; C2-C4-N5-C6 99°; C4-N5-C6-O7 -2°; N5-C6-C8-C9 97°; C6-C8-C9-C10 57°	2.56
3	C1-C2-C4-N5 -63°; C2-C4-N5-C6 99°; C4-N5-C6-O7 1°; N5-C6-C8-C9 95°; C6-C8-C9-C10 56°	2.62
4	C1-C2-C4-N5 63°; C2-C4-N5-C6 -103°; C4-N5-C6-O7 0°; N5-C6-C8-C9 -177°; C6-C8-C9-C10 60°	6.10

### CC(C)CNC(=O)CC(F)(F)F

conformer	shape	energy above the lowest (kJ/mol)
1	C1-C2-C4-N5 61°; C2-C4-N5-C6 80°; C4-N5-C6-O7 6°; N5-C6-C8-C9 60°; C6-C8-C9-F10 172°	0.00
2	C1-C2-C4-N5 176°; C2-C4-N5-C6 103°; C4-N5-C6-O7 5°; N5-C6-C8-C9 54°; C6-C8-C9-F10 172°	0.86
3	C1-C2-C4-N5 62°; C2-C4-N5-C6 101°; C4-N5-C6-O7 5°; N5-C6-C8-C9 60°; C6-C8-C9-F10 -69°	1.10
4	C1-C2-C4-N5 174°; C2-C4-N5-C6 -84°; C4-N5-C6-O7 2°; N5-C6-C8-C9 47°; C6-C8-C9-F10 52°	1.42
5	C1-C2-C4-N5 -63°; C2-C4-N5-C6 -103°; C4-N5-C6-O7 3°; N5-C6-C8-C9 48°; C6-C8-C9-F10 53°	2.80